Computed conformers (isolated molecules, atoms numbered as in the SMILES, hydrogens last, ±0.4 kJ/mol)

**COC(=O)COC(=O)OCc1ccc(N)cc1**

conformer: shape | ΔE (kJ/mol)
- 1: C1-O2-C3-O4 -6°; O2-C3-C5-O6 -11°; C3-C5-O6-C7 -65°; C5-O6-C7-O8 -10°; O6-C7-O9-C10 -168° | 0.0
- 2: C1-O2-C3-O4 -1°; O2-C3-C5-O6 -174°; C3-C5-O6-C7 72°; C5-O6-C7-O8 4°; O6-C7-O9-C10 -176° | 1.0
- 3: C1-O2-C3-O4 -1°; O2-C3-C5-O6 -179°; C3-C5-O6-C7 74°; C5-O6-C7-O8 5°; O6-C7-O9-C10 -176° | 1.2
- 4: C1-O2-C3-O4 -2°; O2-C3-C5-O6 -5°; C3-C5-O6-C7 -73°; C5-O6-C7-O8 -3°; O6-C7-O9-C10 180° | 6.7

**CC(=O)c1ccccc1C=O**

- 1: C1-C2-C4-C5 25°; C8-C9-C10-O11 23° | 0.0
- 2: C1-C2-C4-C5 37°; C8-C9-C10-O11 18° | 4.2
- 3: C1-C2-C4-C5 -135°; C8-C9-C10-O11 14° | 9.2

19
CC(=O)c1ccccc1C=O conformer 1, 0.0 kJ/mol
C 2.612 -0.848 -0.600
C 1.604 0.274 -0.605
O 1.886 1.363 -1.065
C 0.257 0.025 -0.006
C 0.104 -0.969 0.962
C -1.112 -1.152 1.608
C -2.198 -0.348 1.280
C -2.064 0.629 0.303
C -0.846 0.826 -0.346
C -0.824 1.843 -1.440
O -1.635 2.740 -1.491
H 2.981 -1.009 0.413
H 2.169 -1.781 -0.945
H 3.446 -0.566 -1.235
H 0.945 -1.592 1.231
H -1.209 -1.917 2.365
H -3.147 -0.488 1.778
H -2.898 1.253 0.018
H -0.071 1.717 -2.225

19
CC(=O)c1ccccc1C=O conformer 2, 4.2 kJ/mol
C 2.797 0.072 0.283
C 1.603 -0.030 -0.636
O 1.760 -0.258 -1.819
C 0.225 0.130 -0.076
C -0.009 1.058 0.940
C -1.301 1.309 1.386
C -2.373 0.614 0.837
C -2.149 -0.326 -0.158
C -0.860 -0.572 -0.628
C -0.698 -1.644 -1.653
O -1.633 -2.061 -2.299
H 3.557 0.690 -0.189
H 2.561 0.451 1.272
H 3.208 -0.932 0.391
H 0.814 1.615 1.362
H -1.467 2.045 2.159
H -3.377 0.802 1.188
H -2.962 -0.892 -0.590
H 0.304 -2.072 -1.771

19
CC(=O)c1ccccc1C=O conformer 3, 9.2 kJ/mol
C -2.629 -0.138 -0.049
C -1.526 0.637 -0.734
O -1.791 1.457 -1.587
C -0.103 0.467 -0.283
C 0.637 1.640 -0.131
C 1.938 1.596 0.350
C 2.524 0.375 0.672
C 1.807 -0.799 0.498
C 0.495 -0.764 0.024
C -0.182 -2.060 -0.234
O 0.234 -3.120 0.175
H -3.109 -0.799 -0.768
H -2.282 -0.716 0.803
H -3.377 0.580 0.282
H 0.172 2.581 -0.385
H 2.495 2.514 0.474
H 3.538 0.339 1.042
H 2.248 -1.762 0.710
H -1.087 -2.026 -0.859

**O=C(C[N+](=O)[O-])O/N=C/O**

- 1: O1-C2-C3-N4 -121°; C2-C3-N4-O5 -153°; O1-C2-O7-N8 -178°; C2-O7-N8-C9 -173°; N8-C9-O10-H14 -2° | 0.0
- 2: O1-C2-C3-N4 -180°; C2-C3-N4-O5 -89°; O1-C2-O7-N8 0°; C2-O7-N8-C9 -176°; N8-C9-O10-H14 0° | 0.1
- 3: O1-C2-C3-N4 5°; C2-C3-N4-O5 -93°; O1-C2-O7-N8 3°; C2-O7-N8-C9 -170°; N8-C9-O10-H14 0° | 1.9
- 4: O1-C2-C3-N4 1°; C2-C3-N4-O5 90°; O1-C2-O7-N8 179°; C2-O7-N8-C9 -180°; N8-C9-O10-H14 0° | 2.0

14
O=C(C[N+](=O)[O-])O/N=C/O conformer 1, 0.0 kJ/mol
O -2.758 -0.589 -0.263
C -1.573 -0.455 -0.200
C -0.673 -1.408 0.559
N 0.100 -0.720 1.634
O 1.166 -1.217 1.951
O -0.412 0.262 2.141
O -0.986 0.556 -0.886
N 0.427 0.562 -0.747
C 0.880 1.622 -1.286
O 2.187 1.875 -1.294
H -1.311 -2.131 1.057
H 0.047 -1.899 -0.085
H 0.268 2.373 -1.766
H 2.639 1.170 -0.815

14
O=C(C[N+](=O)[O-])O/N=C/O conformer 2, 0.1 kJ/mol
O 1.198 -1.049 -1.567
C 0.346 -0.381 -1.070
C -0.771 0.235 -1.893
N -1.722 1.038 -1.077
O -2.674 0.447 -0.594
O -1.471 2.224 -0.942
O 0.205 -0.065 0.229
N 1.232 -0.633 1.034
C 0.961 -0.351 2.246
O 1.766 -0.760 3.225
H -0.333 0.896 -2.633
H -1.334 -0.565 -2.362
H 0.099 0.214 2.575
H 2.496 -1.252 2.828

14
O=C(C[N+](=O)[O-])O/N=C/O conformer 3, 1.9 kJ/mol
O -1.522 -0.698 -0.217
C -0.632 -0.008 0.162
C -0.707 1.012 1.282
N -2.049 0.926 1.913
O -2.909 1.679 1.490
O -2.186 0.097 2.796
O 0.636 0.031 -0.315
N 0.810 -0.847 -1.422
C 2.054 -0.904 -1.681
O 2.496 -1.648 -2.694
H -0.588 2.016 0.887
H 0.034 0.797 2.044
H 2.829 -0.382 -1.135
H 1.735 -2.071 -3.110

14
O=C(C[N+](=O)[O-])O/N=C/O conformer 4, 2.0 kJ/mol
O 1.407 0.958 1.747
C 0.703 0.494 0.908
C 1.187 -0.083 -0.407
N 2.670 0.026 -0.429
O 3.297 -0.915 0.027
O 3.141 1.048 -0.897
O -0.640 0.462 1.110
N -1.353 -0.106 0.020
C -2.593 -0.088 0.307
O -3.500 -0.562 -0.545
H 0.797 0.482 -1.246
H 0.926 -1.131 -0.493
H -2.999 0.300 1.232
H -3.044 -0.882 -1.333